Tautomers (computed, isolated molecules, 298.15 K, from a machine-learned potential, ±0.5 kcal/mol)

tautomer A: tautomer B, ΔH (A to B) (kcal/mol), ΔG (A to B) (kcal/mol), B at equilibrium (%)
O=C(CO)NCC(F)(F)F: OCC(O)=NCC(F)(F)F, 13.5, 14.0, <1
O=C(CO)NCC(F)(F)F: O=CC(O)NCC(F)(F)F, 18.4, 18.9, <1
O=C(CO)NCC(F)(F)F: OC=C(O)NCC(F)(F)F, 25.9, 26.7, <1